A relaxed molecule: calculated positions (Å); atoms in the order of the SMILES, hydrogens last

16
C6H6FNOS
O -1.139 0.264 2.889
N -1.412 -0.136 1.790
C -0.802 0.697 0.687
C -1.928 1.098 -0.239
F -2.798 1.930 0.440
C 0.224 -0.141 0.004
C 1.580 0.044 0.023
C 2.280 -0.945 -0.716
C 1.442 -1.866 -1.275
S -0.195 -1.541 -0.906
H -0.334 1.573 1.137
H -2.487 0.222 -0.571
H -1.535 1.633 -1.101
H 2.052 0.862 0.547
H 3.353 -0.972 -0.827
H 1.697 -2.721 -1.878

SMILES: O=N[C@H](CF)c1cccs1